Geometry and vibrations, computed (gas phase, Å, at the energy minimum)

CS(=O)(=O)[C@H]1CCN(CN)CN1, C6H15N3O2S

27
CS(=O)(=O)[C@H]1CCN(CN)CN1
C 3.261 0.050 2.036
S 2.745 0.692 0.477
O 3.028 2.097 0.441
O 3.252 -0.172 -0.553
C 0.968 0.496 0.502
C 0.364 1.151 -0.735
C -1.128 0.849 -0.757
N -1.363 -0.586 -0.679
C -2.788 -0.909 -0.737
N -3.421 -0.674 -2.009
C -0.776 -1.117 0.546
N 0.659 -0.920 0.609
H 2.917 -0.976 2.121
H 2.857 0.675 2.827
H 4.347 0.101 2.029
H 0.620 1.002 1.407
H 0.539 2.226 -0.724
H 0.835 0.731 -1.625
H -1.624 1.370 0.082
H -1.562 1.228 -1.681
H -2.880 -1.969 -0.496
H -3.349 -0.347 0.025
H -2.878 -1.091 -2.752
H -3.510 0.312 -2.206
H -1.214 -0.640 1.438
H -0.987 -2.184 0.596
H 1.088 -1.393 -0.181

Vibrational wavenumbers, cm⁻¹: 56, 65, 114, 134, 166, 180, 223, 255, 267, 280, 316, 330, 366, 410, 447, 486, 496, 519, 547, 603, 776, 783, 810, 856, 871, 909, 936, 965, 974, 983, 1025, 1041, 1090, 1125, 1149, 1158, 1161, 1179, 1208, 1210, 1265, 1278, 1302, 1331, 1347, 1353, 1368, 1376, 1386, 1394, 1411, 1445, 1456, 1468, 1486, 1500, 1501, 1506, 1517, 1670, 2906, 2931, 2962, 3044, 3060, 3066, 3075, 3092, 3096, 3120, 3171, 3186, 3486, 3520, 3612
Zero-point energy: 146.0 kcal/mol
Entropy at 298.15 K (vibrations below 60 cm^-1 counted as 60): 461.1 J/(mol K)
Rotational constants (GHz): 2.182, 0.409, 0.382

COC(=O)C/C=C/C(=O)CC(=O)O, C8H10O5

23
COC(=O)C/C=C/C(=O)CC(=O)O
C -0.823 4.658 0.246
O -0.053 3.605 0.845
C -0.398 2.375 0.451
O -1.272 2.137 -0.342
C 0.442 1.332 1.152
C 0.234 -0.023 0.565
C 1.234 -0.842 0.225
C 1.047 -2.180 -0.359
O 2.035 -2.842 -0.651
C -0.357 -2.685 -0.600
C -0.560 -4.119 -1.085
O -1.669 -4.570 -1.162
O 0.518 -4.819 -1.424
H -0.435 5.576 0.670
H -1.875 4.535 0.485
H -0.696 4.647 -0.832
H 1.488 1.632 1.125
H 0.140 1.338 2.202
H -0.796 -0.319 0.413
H 2.270 -0.552 0.353
H -0.949 -2.577 0.308
H -0.832 -2.036 -1.339
H 1.309 -4.269 -1.247

Vibrational wavenumbers, cm⁻¹: 17, 27, 34, 57, 71, 129, 143, 153, 176, 226, 254, 300, 342, 404, 414, 466, 566, 573, 595, 629, 686, 723, 816, 864, 870, 903, 928, 959, 976, 1011, 1026, 1122, 1184, 1187, 1208, 1223, 1227, 1246, 1281, 1302, 1329, 1385, 1396, 1430, 1457, 1473, 1482, 1498, 1508, 1696, 1718, 1798, 1836, 3042, 3062, 3070, 3113, 3115, 3155, 3175, 3188, 3190, 3453
Zero-point energy: 111.3 kcal/mol
Entropy at 298.15 K (vibrations below 60 cm^-1 counted as 60): 499.9 J/(mol K)
Rotational constants (GHz): 2.087, 0.255, 0.234

CSC[SiH2]P(C)C, C4H13PSSi

20
CSC[SiH2]P(C)C
C -1.942 -2.848 1.589
S -1.165 -1.840 0.316
C 0.289 -1.278 1.217
Si 1.281 -0.052 0.193
P 0.124 1.825 -0.182
C 1.479 2.762 -1.030
C -0.857 1.311 -1.662
H -1.286 -3.664 1.885
H -2.855 -3.258 1.165
H -2.192 -2.240 2.456
H 0.917 -2.132 1.480
H -0.021 -0.780 2.138
H 2.489 0.313 0.967
H 1.705 -0.688 -1.077
H 1.061 3.683 -1.435
H 2.247 3.030 -0.306
H 1.936 2.199 -1.844
H -1.340 2.196 -2.078
H -0.239 0.851 -2.434
H -1.631 0.609 -1.359

Vibrational wavenumbers, cm⁻¹: 36, 39, 69, 128, 134, 180, 182, 198, 204, 208, 251, 295, 455, 508, 621, 671, 675, 720, 737, 771, 808, 834, 851, 890, 924, 946, 975, 978, 985, 1092, 1162, 1315, 1331, 1354, 1438, 1468, 1474, 1475, 1482, 1484, 1489, 2209, 2226, 3024, 3025, 3029, 3041, 3081, 3109, 3112, 3127, 3129, 3134, 3144
Zero-point energy: 100.4 kcal/mol
Entropy at 298.15 K (vibrations below 60 cm^-1 counted as 60): 455.2 J/(mol K)
Rotational constants (GHz): 2.925, 0.702, 0.618